## Conformers of N[C@@H]1[C@H]([N+](=O)[O-])N[C@@]1(NC(=O)c1nccnn1)/C(Cl)=N/OCCO, calculated (gas phase, atoms numbered as in the SMILES, hydrogens last, ±0.4 kJ/mol)

conformer: shape | ΔE (kJ/mol)
1: H25-N1-C2-C3 37°; C2-C3-N4-O5 96°; N7-C8-N9-C10 175°; C8-N9-C10-O11 -7°; N9-C10-C12-N13 176°; hydrogen bond O24-H···O11 2.05 Å | 0.00
2: H25-N1-C2-C3 -170°; C2-C3-N4-O5 57°; N7-C8-N9-C10 75°; C8-N9-C10-O11 10°; N9-C10-C12-N13 -178°; hydrogen bond N1-H···O5 2.19 Å | 5.72
3: H25-N1-C2-C3 60°; C2-C3-N4-O5 112°; N7-C8-N9-C10 -174°; C8-N9-C10-O11 -1°; N9-C10-C12-N13 -180°; hydrogen bond O24-H···N20 2.10 Å | 8.05
4: H25-N1-C2-C3 -94°; C2-C3-N4-O5 90°; N7-C8-N9-C10 70°; C8-N9-C10-O11 4°; N9-C10-C12-N13 3° | 12.93
5: H25-N1-C2-C3 -172°; C2-C3-N4-O5 -125°; N7-C8-N9-C10 77°; C8-N9-C10-O11 10°; N9-C10-C12-N13 -176°; hydrogen bond N1-H···O6 2.20 Å | 15.79